Reaction energies (calculated, isolated molecules, 298.15 K, ±2 to 4 kJ/mol)

| reaction | type | ΔH (kJ/mol) | ΔG (kJ/mol) |
| --- | --- | --- | --- |
| CN=C(CC(F)(F)F)C(C)(C)C + methane (C) -> isobutane (CC(C)C) + CN=C(C)CC(F)(F)F | exchange of groups with methane | 4 | -10 |
| CN=C(CC(F)(F)F)C(C)(C)C + hydrogen ([H][H]) -> CNC(CC(F)(F)F)C(C)(C)C | hydrogenation of the C=N bond | -90 | -55 |
| C=CCC(CC1CCC1)(OC)OC + 1,3-butadiene (C=CC=C) -> COC(CC1CC=CCC1)(CC1CCC1)OC | Diels-Alder reaction with 1,3-butadiene | -158 | -92 |
| C=CCC(CC1CCC1)(OC)OC + water (O) -> COC(CC(C)O)(CC1CCC1)OC | addition of water to the C=C bond | -45 | 5 |
| C=Cc1cccc(C(=O)OCOC)c1 + water (O) -> C=Cc1cccc(C(=O)O)c1 + COCO | hydrolysis of the C(=O)-O bond | 5 | -3 |
| C=Cc1cccc(C(=O)OCOC)c1 + hydrogen ([H][H]) -> CCc1cccc(C(=O)OCOC)c1 | hydrogenation of the C=C bond | -119 | -83 |
| C=CC=CN(C)C + hydrogen bromide (Br) -> C=CC(Br)CN(C)C | addition of hydrogen bromide to the C=C bond | -26 | 18 |
| C=CC=CN(C)C + chlorine (ClCl) -> C=CC=CN(C)CCl + hydrogen chloride (Cl) | chlorination of a saturated carbon | -138 | -136 |
| F[SiH2]OCC1CC1 + chlorine (ClCl) -> F[SiH2]OCC1CC1Cl + hydrogen chloride (Cl) | chlorination of a saturated carbon | -117 | -114 |
| F[SiH2]OCC1CC1 + hydrogen ([H][H]) -> CCCCO[SiH2]F | opening of the three-membered ring with hydrogen | -153 | -120 |
| C[Si](C)(C)n1cc(C(=O)OC2NCC(C#N)O2)cn1 + chlorine (ClCl) -> C[Si](C)(C)n1ncc(C(=O)OC2NCC(C#N)O2)c1Cl + hydrogen chloride (Cl) | chlorination of the aromatic ring | -100 | -96 |
| C[Si](C)(C)n1cc(C(=O)OC2NCC(C#N)O2)cn1 + chlorine (ClCl) -> C[Si](C)(C)n1cc(C(=O)OC2(Cl)NCC(C#N)O2)cn1 + hydrogen chloride (Cl) | chlorination of a saturated carbon | -118 | -113 |
| PC=CC1CCC1 + chlorine (ClCl) -> PC=CC1CC(Cl)C1 + hydrogen chloride (Cl) | chlorination of a saturated carbon | -129 | -126 |
| PC=CC1CCC1 + water (O) -> OC(P)CC1CCC1 | addition of water to the C=C bond | -29 | 18 |
| SCOCOCC1CCC1 + hydrogen ([H][H]) -> CCCCCOCOCS | opening of the four-membered ring with hydrogen | -134 | -105 |
| SCOCOCC1CCC1 + chlorine (ClCl) -> SCOCOCC1(Cl)CCC1 + hydrogen chloride (Cl) | chlorination of a saturated carbon | -140 | -135 |
| COC(=O)CC#CCCN + chlorine (ClCl) -> COC(=O)CC#CCC(N)Cl + hydrogen chloride (Cl) | chlorination of a saturated carbon | -142 | -139 |
| COC(=O)CC#CCCN + methane (C) -> CCC#CCC(=O)OC + methylamine (CN) | exchange of groups with methane | 28 | 16 |
| NC(N)C(=O)NC[N+](=O)[O-] + chlorine (ClCl) -> NC(N)(Cl)C(=O)NC[N+](=O)[O-] + hydrogen chloride (Cl) | chlorination of a saturated carbon | -137 | -134 |
| NC(N)C(=O)NC[N+](=O)[O-] + water (O) -> NC(N)C(=O)O + NC[N+](=O)[O-] | hydrolysis of the C(=O)-N bond | 28 | 23 |
| Cc1ccc(C(O)CC(C)(C)C)cc1 + nitric acid (O[N+](=O)[O-]) -> Cc1ccc(C(O)CC(C)(C)C)cc1[N+](=O)[O-] + water (O) | nitration of the aromatic ring with nitric acid | -121 | -110 |
| Cc1ccc(C(O)CC(C)(C)C)cc1 -> Cc1ccc(C(=O)CC(C)(C)C)cc1 + hydrogen ([H][H]) | loss of hydrogen from the alcohol | 47 | 11 |